Reaction enthalpies from bond strengths, computed (isolated molecules, 298.15 K, bond dissociation enthalpies in kJ/mol, machine-learned potential, ±2 kJ/mol):

O=C(CCl)OCCl + OO → OOCCl + O=C(O)CCl
Broken: O-C in O=C(CCl)OCCl 393.1, O-O in OO 209.5
Formed: O-O in OOCCl 183.7, C-O in O=C(O)CCl 449.1
ΔH = 602.6 - 632.8 = -30.2 kJ/mol